## Conformers, computed (gas phase, atoms numbered as in the SMILES, hydrogens last, from a machine-learned potential, ±0.1 kcal/mol)

### C=Cc1ccc(CCl)o1

conformer: shape | energy above the lowest (kcal/mol)
1: C1-C2-C3-C4 -179°; C5-C6-C7-Cl8 102° | 0.00
2: C1-C2-C3-C4 -2°; C5-C6-C7-Cl8 102° | 1.31

### NN[C@@H]1CO[C@@H](C(=O)Nc2ccc3c(OCCO)cccc3n2)C1

1: H25-N1-N2-C3 87°; N1-N2-C3-C4 -178°; O5-C6-C7-O8 177°; C6-C7-N9-C10 -179°; C7-N9-C10-C11 1°; hydrogen bond N9-H···O5 2.06 Å | 0.00
2: H25-N1-N2-C3 31°; N1-N2-C3-C4 -63°; O5-C6-C7-O8 177°; C6-C7-N9-C10 179°; C7-N9-C10-C11 0°; hydrogen bond N9-H···O5 2.07 Å | 0.36
3: H25-N1-N2-C3 -88°; N1-N2-C3-C4 -173°; O5-C6-C7-O8 -176°; C6-C7-N9-C10 180°; C7-N9-C10-C11 -1°; hydrogen bond N9-H···O5 2.07 Å | 0.72
4: H25-N1-N2-C3 -149°; N1-N2-C3-C4 -62°; O5-C6-C7-O8 173°; C6-C7-N9-C10 180°; C7-N9-C10-C11 3°; hydrogen bond N9-H···O5 2.09 Å | 2.17
5: H25-N1-N2-C3 90°; N1-N2-C3-C4 -62°; O5-C6-C7-O8 177°; C6-C7-N9-C10 180°; C7-N9-C10-C11 -2°; hydrogen bond N9-H···O5 2.06 Å | 3.40

### NN[C@@H]1CO[C@H](C(=O)Nc2ccc3c(OCCO)cccc3n2)C1

1: H25-N1-N2-C3 -85°; N1-N2-C3-C4 -175°; O5-C6-C7-O8 178°; C6-C7-N9-C10 -179°; C7-N9-C10-C11 1°; hydrogen bond N9-H···O5 2.09 Å | 0.00
2: H25-N1-N2-C3 -151°; N1-N2-C3-C4 -62°; O5-C6-C7-O8 -178°; C6-C7-N9-C10 -178°; C7-N9-C10-C11 -3°; hydrogen bond N9-H···O5 2.08 Å | 0.29
3: H25-N1-N2-C3 -86°; N1-N2-C3-C4 -174°; O5-C6-C7-O8 175°; C6-C7-N9-C10 -179°; C7-N9-C10-C11 0°; hydrogen bond N9-H···O5 2.08 Å | 1.42
4: H25-N1-N2-C3 31°; N1-N2-C3-C4 -63°; O5-C6-C7-O8 -178°; C6-C7-N9-C10 180°; C7-N9-C10-C11 -1°; hydrogen bond N9-H···O5 2.08 Å | 2.76
5: H25-N1-N2-C3 -85°; N1-N2-C3-C4 -174°; O5-C6-C7-O8 177°; C6-C7-N9-C10 180°; C7-N9-C10-C11 1°; hydrogen bond N9-H···O5 2.08 Å | 6.15